Isomers of C14H22S, computed (gas phase, 298.15 K, machine-learned potential, ±0.7 kcal/mol):

isomer: enthalpy above the lowest of these (kcal/mol)
CCc1ccsc1CCCC1CCCC1: 0.0
CC(C)(C)c1ccc(S)cc1C(C)(C)C: 12.4
C(#C[C@H]1CCCCCSC1)C1CCCC1: 40.4